## Calculated conformers (gas phase, atoms numbered as in the SMILES, hydrogens last, ±0.004 eV)

### CCCC(=O)/C=C\CSC

| conformer | shape | relative energy (eV) |
| --- | --- | --- |
| 1 | C1-C2-C3-C4 -72°; C2-C3-C4-O5 -11°; C3-C4-C6-C7 171°; C6-C7-C8-S9 107°; C7-C8-S9-C10 -69° | 0.000 |
| 2 | C1-C2-C3-C4 -180°; C2-C3-C4-O5 1°; C3-C4-C6-C7 170°; C6-C7-C8-S9 107°; C7-C8-S9-C10 -69° | 0.001 |
| 3 | C1-C2-C3-C4 -179°; C2-C3-C4-O5 0°; C3-C4-C6-C7 -167°; C6-C7-C8-S9 -108°; C7-C8-S9-C10 69° | 0.002 |
| 4 | C1-C2-C3-C4 -72°; C2-C3-C4-O5 -10°; C3-C4-C6-C7 -167°; C6-C7-C8-S9 -108°; C7-C8-S9-C10 68° | 0.003 |
| 5 | C1-C2-C3-C4 62°; C2-C3-C4-O5 -112°; C3-C4-C6-C7 -164°; C6-C7-C8-S9 -108°; C7-C8-S9-C10 68° | 0.028 |

### CCCC(=O)/C=C/C[N+](=O)[O-]

| conformer | shape | relative energy (eV) |
| --- | --- | --- |
| 1 | C1-C2-C3-C4 179°; C2-C3-C4-O5 2°; C3-C4-C6-C7 -2°; C6-C7-C8-N9 -124°; C7-C8-N9-O10 -49° | 0.000 |
| 2 | C1-C2-C3-C4 72°; C2-C3-C4-O5 11°; C3-C4-C6-C7 -2°; C6-C7-C8-N9 -126°; C7-C8-N9-O10 -49° | 0.003 |
| 3 | C1-C2-C3-C4 180°; C2-C3-C4-O5 0°; C3-C4-C6-C7 -180°; C6-C7-C8-N9 0°; C7-C8-N9-O10 88° | 0.007 |
| 4 | C1-C2-C3-C4 -180°; C2-C3-C4-O5 -1°; C3-C4-C6-C7 -175°; C6-C7-C8-N9 -120°; C7-C8-N9-O10 -65° | 0.019 |
| 5 | C1-C2-C3-C4 -72°; C2-C3-C4-O5 -8°; C3-C4-C6-C7 -175°; C6-C7-C8-N9 -119°; C7-C8-N9-O10 -67° | 0.021 |

### CCCC(=O)/C=C\C[N+](=O)[O-]

| conformer | shape | relative energy (eV) |
| --- | --- | --- |
| 1 | C1-C2-C3-C4 -180°; C2-C3-C4-O5 -1°; C3-C4-C6-C7 178°; C6-C7-C8-N9 -176°; C7-C8-N9-O10 -30° | 0.000 |
| 2 | C1-C2-C3-C4 -71°; C2-C3-C4-O5 -10°; C3-C4-C6-C7 -175°; C6-C7-C8-N9 173°; C7-C8-N9-O10 -150° | 0.002 |
| 3 | C1-C2-C3-C4 -73°; C2-C3-C4-O5 -8°; C3-C4-C6-C7 176°; C6-C7-C8-N9 -176°; C7-C8-N9-O10 -31° | 0.003 |

### CCC/C=C/C(=O)CBr

| conformer | shape | relative energy (eV) |
| --- | --- | --- |
| 1 | C1-C2-C3-C4 63°; C2-C3-C4-C5 -120°; C4-C5-C6-O7 177°; C5-C6-C8-Br9 -74° | 0.000 |
| 2 | C1-C2-C3-C4 -66°; C2-C3-C4-C5 117°; C4-C5-C6-O7 -2°; C5-C6-C8-Br9 -63° | 0.005 |
| 3 | C1-C2-C3-C4 177°; C2-C3-C4-C5 116°; C4-C5-C6-O7 -1°; C5-C6-C8-Br9 -63° | 0.007 |
| 4 | C1-C2-C3-C4 180°; C2-C3-C4-C5 1°; C4-C5-C6-O7 2°; C5-C6-C8-Br9 62° | 0.008 |
| 5 | C1-C2-C3-C4 65°; C2-C3-C4-C5 -123°; C4-C5-C6-O7 0°; C5-C6-C8-Br9 -63° | 0.010 |

### CCC/C=C\C(=O)CBr

| conformer | shape | relative energy (eV) |
| --- | --- | --- |
| 1 | C1-C2-C3-C4 -180°; C2-C3-C4-C5 -92°; C4-C5-C6-O7 15°; C5-C6-C8-Br9 61° | 0.000 |
| 2 | C1-C2-C3-C4 -179°; C2-C3-C4-C5 -88°; C4-C5-C6-O7 12°; C5-C6-C8-Br9 -68° | 0.001 |
| 3 | C1-C2-C3-C4 68°; C2-C3-C4-C5 -107°; C4-C5-C6-O7 8°; C5-C6-C8-Br9 -67° | 0.011 |
| 4 | C1-C2-C3-C4 69°; C2-C3-C4-C5 -108°; C4-C5-C6-O7 10°; C5-C6-C8-Br9 63° | 0.013 |

### CCC/C=C\C(=O)CC(=O)OC

| conformer | shape | relative energy (eV) |
| --- | --- | --- |
| 1 | C1-C2-C3-C4 67°; C2-C3-C4-C5 -109°; C4-C5-C6-O7 14°; C5-C6-C8-C9 -179°; C6-C8-C9-O10 95° | 0.000 |
| 2 | C1-C2-C3-C4 -180°; C2-C3-C4-C5 -89°; C4-C5-C6-O7 12°; C5-C6-C8-C9 67°; C6-C8-C9-O10 -7° | 0.014 |
| 3 | C1-C2-C3-C4 -67°; C2-C3-C4-C5 108°; C4-C5-C6-O7 -6°; C5-C6-C8-C9 -66°; C6-C8-C9-O10 11° | 0.028 |
| 4 | C1-C2-C3-C4 -60°; C2-C3-C4-C5 -90°; C4-C5-C6-O7 18°; C5-C6-C8-C9 -68°; C6-C8-C9-O10 15° | 0.028 |
| 5 | C1-C2-C3-C4 180°; C2-C3-C4-C5 175°; C4-C5-C6-O7 4°; C5-C6-C8-C9 -70°; C6-C8-C9-O10 21° | 0.031 |